## Calculated reaction enthalpies from bond strengths (gas phase, 298.15 K, bond dissociation enthalpies in kcal/mol, ±0.6 kcal/mol)

CS(=O)(=O)CC(=O)C=CCS + chloromethane (CCl) → CC=CCS + CS(=O)(=O)CC(=O)Cl: ΔH -1.4 kcal/mol
  broken: C-C in CS(=O)(=O)CC(=O)C=CCS 99.8, C-Cl in chloromethane (CCl) 83.6
  formed: C-C in CC=CCS 102.0, C-Cl in CS(=O)(=O)CC(=O)Cl 82.8

CS(=O)(=O)CC(=O)C=CC[N+](=O)[O-] + hydrogen fluoride (F) → O=[N+]([O-])CF + C=CC(=O)CS(C)(=O)=O: ΔH 16.4 kcal/mol
  broken: C-C in CS(=O)(=O)CC(=O)C=CC[N+](=O)[O-] 99.8, F-H in hydrogen fluoride (F) 136.3
  formed: C-F in O=[N+]([O-])CF 108.8, C-H in C=CC(=O)CS(C)(=O)=O 110.9